Calculated conformers (isolated molecules, atoms numbered as in the SMILES, hydrogens last, ±0.004 eV):

Nc1cc(CC(=O)[C@]2([C@H](CO)[N+](=O)[O-])CCCNSC2)ccc1S

conformer: shape | relative energy (eV)
1: H25-N1-C2-C3 30°; C3-C4-C5-C6 -96°; C4-C5-C6-O7 -67°; C5-C6-C8-C9 -55°; C6-C8-C9-C10 -69° | 0.000
2: H25-N1-C2-C3 29°; C3-C4-C5-C6 -99°; C4-C5-C6-O7 -63°; C5-C6-C8-C9 -58°; C6-C8-C9-C10 -63°; hydrogen bond N18-H···O7 2.15 Å | 0.050
3: H25-N1-C2-C3 -23°; C3-C4-C5-C6 -117°; C4-C5-C6-O7 -94°; C5-C6-C8-C9 -86°; C6-C8-C9-C10 -79°; hydrogen bond O11-H···O7 1.93 Å | 0.063
4: H25-N1-C2-C3 24°; C3-C4-C5-C6 -82°; C4-C5-C6-O7 25°; C5-C6-C8-C9 136°; C6-C8-C9-C10 -74° | 0.094
5: H25-N1-C2-C3 27°; C3-C4-C5-C6 95°; C4-C5-C6-O7 3°; C5-C6-C8-C9 129°; C6-C8-C9-C10 -53°; hydrogen bond O11-H···O14 2.28 Å | 0.147

Nc1cc(CCCC[C@H]2CC[C@H]3SCCCCC[C@H]3OCN2)c[nH]1

1: H25-N1-C2-C3 121°; C3-C4-C5-C6 -107°; C4-C5-C6-C7 85°; C5-C6-C7-C8 -61°; C6-C7-C8-C9 -50° | 0.000
2: H25-N1-C2-C3 -46°; C3-C4-C5-C6 -58°; C4-C5-C6-C7 -60°; C5-C6-C7-C8 79°; C6-C7-C8-C9 56° | 0.168
3: H25-N1-C2-C3 -61°; C3-C4-C5-C6 -88°; C4-C5-C6-C7 62°; C5-C6-C7-C8 -177°; C6-C7-C8-C9 -61° | 0.199
4: H25-N1-C2-C3 -67°; C3-C4-C5-C6 -169°; C4-C5-C6-C7 178°; C5-C6-C7-C8 60°; C6-C7-C8-C9 55° | 0.207
5: H25-N1-C2-C3 51°; C3-C4-C5-C6 178°; C4-C5-C6-C7 176°; C5-C6-C7-C8 62°; C6-C7-C8-C9 173° | 0.214

Nc1cc(CCCC[C@H]2CC[C@@H]3SCCCCC[C@H]3OCN2)c[nH]1

1: H25-N1-C2-C3 104°; C3-C4-C5-C6 -44°; C4-C5-C6-C7 -42°; C5-C6-C7-C8 -56°; C6-C7-C8-C9 159° | 0.000
2: H25-N1-C2-C3 36°; C3-C4-C5-C6 -71°; C4-C5-C6-C7 -59°; C5-C6-C7-C8 90°; C6-C7-C8-C9 -171° | 0.034
3: H25-N1-C2-C3 -33°; C3-C4-C5-C6 89°; C4-C5-C6-C7 -63°; C5-C6-C7-C8 177°; C6-C7-C8-C9 59° | 0.072
4: H25-N1-C2-C3 -59°; C3-C4-C5-C6 -64°; C4-C5-C6-C7 -64°; C5-C6-C7-C8 178°; C6-C7-C8-C9 -179° | 0.104
5: H25-N1-C2-C3 41°; C3-C4-C5-C6 82°; C4-C5-C6-C7 -64°; C5-C6-C7-C8 -178°; C6-C7-C8-C9 -177° | 0.124

Nc1cc(CCCC[C@H]2CC[C@@H]3SCCCCC[C@@H]3OCN2)c[nH]1

1: H25-N1-C2-C3 -47°; C3-C4-C5-C6 -56°; C4-C5-C6-C7 -69°; C5-C6-C7-C8 149°; C6-C7-C8-C9 -81°; hydrogen bond N1-H···O20 2.27 Å | 0.000
2: H25-N1-C2-C3 -94°; C3-C4-C5-C6 -130°; C4-C5-C6-C7 76°; C5-C6-C7-C8 -64°; C6-C7-C8-C9 -65° | 0.157
3: H25-N1-C2-C3 -89°; C3-C4-C5-C6 -54°; C4-C5-C6-C7 -47°; C5-C6-C7-C8 -59°; C6-C7-C8-C9 162° | 0.157
4: H25-N1-C2-C3 46°; C3-C4-C5-C6 -63°; C4-C5-C6-C7 -178°; C5-C6-C7-C8 -65°; C6-C7-C8-C9 -177° | 0.186
5: H25-N1-C2-C3 74°; C3-C4-C5-C6 -87°; C4-C5-C6-C7 64°; C5-C6-C7-C8 -179°; C6-C7-C8-C9 178° | 0.194

Nc1cc(CNc2cnccc2NO)n(C(F)(F)F)c1

1: H21-N1-C2-C3 166°; C3-C4-C5-N6 -113°; C4-C5-N6-C7 180°; C5-N6-C7-C8 2°; C11-C12-N13-O14 18° | 0.000
2: H21-N1-C2-C3 -39°; C3-C4-C5-N6 120°; C4-C5-N6-C7 -58°; C5-N6-C7-C8 -15°; C11-C12-N13-O14 -11° | 0.029
3: H21-N1-C2-C3 163°; C3-C4-C5-N6 -13°; C4-C5-N6-C7 -80°; C5-N6-C7-C8 9°; C11-C12-N13-O14 16° | 0.032
4: H21-N1-C2-C3 -42°; C3-C4-C5-N6 -94°; C4-C5-N6-C7 177°; C5-N6-C7-C8 -103°; C11-C12-N13-O14 -25° | 0.043
5: H21-N1-C2-C3 165°; C3-C4-C5-N6 -102°; C4-C5-N6-C7 74°; C5-N6-C7-C8 82°; C11-C12-N13-O14 27° | 0.062

Nc1cc(CO)cc2nc([C@H](O)c3[nH]cnc3OCCNO)oc12

1: H25-N1-C2-C3 23°; C3-C4-C5-O6 -55°; C4-C5-O6-H30 -53°; N9-C10-C11-O12 11°; C10-C11-O12-H33 0°; hydrogen bond N1-H···O22 1.99 Å; hydrogen bond O12-H···N9 2.08 Å | 0.000
2: H25-N1-C2-C3 -159°; C3-C4-C5-O6 -144°; C4-C5-O6-H30 55°; N9-C10-C11-O12 24°; C10-C11-O12-H33 -33°; hydrogen bond O12-H···N9 2.27 Å; hydrogen bond N21-H···N16 2.11 Å | 0.185
3: H25-N1-C2-C3 -157°; C3-C4-C5-O6 -46°; C4-C5-O6-H30 -56°; N9-C10-C11-O12 95°; C10-C11-O12-H33 69°; hydrogen bond N14-H···N9 2.22 Å | 0.250
4: H25-N1-C2-C3 -158°; C3-C4-C5-O6 40°; C4-C5-O6-H30 -173°; N9-C10-C11-O12 102°; C10-C11-O12-H33 -176°; hydrogen bond N14-H···N9 2.16 Å | 0.263
5: H25-N1-C2-C3 31°; C3-C4-C5-O6 -105°; C4-C5-O6-H30 49°; N9-C10-C11-O12 -101°; C10-C11-O12-H33 67° | 0.269